Calculated forces (eV/Å, ±0.009) and positions (Å), distorted molecules. Atoms in the order of the SMILES, hydrogens last

CC(=O)CCC(=O)SCS:

Energy above the relaxed shape: 0.215 eV

C1: force (-0.567, -0.813, -0.727); at (2.081, 1.346, 2.179)
C2: force (-1.166, -0.377, 1.521); at (0.936, 1.360, 1.177)
O3: force (0.434, 0.579, -1.125); at (0.946, 1.977, 0.156)
C4: force (0.503, 1.386, 1.028); at (-0.364, 0.609, 1.590)
C5: force (1.248, -1.291, -0.314); at (-1.351, 0.509, 0.450)
C6: force (1.677, -1.417, 0.249); at (-0.755, -0.375, -0.652)
O7: force (-2.047, 1.752, -0.347); at (0.180, -1.181, -0.459)
S8: force (-0.005, 0.214, 0.565); at (-1.524, -0.190, -2.239)
C9: force (0.271, -0.117, -0.070); at (-0.599, -1.412, -3.155)
S10: force (0.018, -0.153, 0.243); at (-1.032, -3.134, -2.850)
H11: force (-0.046, -0.070, 0.212); at (1.711, 1.555, 3.174)
H12: force (0.395, 0.290, -0.127); at (2.819, 2.064, 1.887)
H13: force (0.023, 0.342, 0.235); at (2.496, 0.327, 2.143)
H14: force (-0.217, -0.383, -0.026); at (-0.057, -0.342, 2.002)
H15: force (0.551, -0.605, -0.936); at (-0.824, 1.196, 2.449)
H16: force (-0.300, 0.630, -0.094); at (-1.582, 1.457, 0.016)
H17: force (-0.616, -0.015, 0.070); at (-2.232, -0.007, 0.790)
H18: force (0.032, 0.133, 0.070); at (0.460, -1.281, -2.961)
H19: force (-0.048, -0.209, -0.008); at (-0.787, -1.179, -4.202)
H20: force (-0.136, 0.126, -0.416); at (-0.487, -3.201, -1.612)

O=C(O)C/C=C/F:

Energy above the relaxed shape: 0.589 eV

O1: force (-4.199, -0.957, 0.914); at (-1.604, 0.839, 1.172)
C2: force (5.779, 0.524, -1.434); at (-0.512, 1.082, 0.904)
O3: force (0.258, -1.161, -0.641); at (0.103, 2.272, 1.196)
C4: force (0.379, 1.793, -0.608); at (0.547, 0.179, 0.242)
C5: force (-1.254, -1.464, 1.536); at (-0.021, -1.060, -0.283)
C6: force (-1.889, -3.406, 1.459); at (0.158, -1.428, -1.542)
F7: force (0.810, 2.285, 0.229); at (-0.342, -2.709, -1.922)
H8: force (-1.057, 1.580, 0.993); at (-0.617, 2.711, 1.598)
H9: force (-0.339, -0.301, -0.058); at (1.356, 0.064, 0.977)
H10: force (-0.558, -0.315, 0.787); at (1.040, 0.759, -0.588)
H11: force (1.282, 0.764, -1.913); at (-0.657, -1.655, 0.493)
H12: force (0.786, 0.658, -1.265); at (0.655, -0.929, -2.303)

C#CBCC(C)=O:

Energy above the relaxed shape: 0.148 eV

C1: force (0.007, 0.007, -0.008); at (1.040, -1.770, 1.826)
C2: force (0.011, -0.009, 0.005); at (1.036, -1.431, 0.660)
B3: force (0.026, 0.038, 0.055); at (1.023, -1.012, -0.795)
C4: force (1.218, 1.040, 3.116); at (0.051, 0.085, -1.356)
C5: force (0.045, 0.034, 0.067); at (-1.100, 0.452, -0.459)
C6: force (-0.045, -0.015, 0.033); at (-0.827, 1.459, 0.628)
O7: force (0.001, -0.009, -0.018); at (-2.191, -0.055, -0.604)
H8: force (-0.007, -0.006, 0.007); at (1.050, -2.071, 2.845)
H9: force (-0.010, -0.008, -0.003); at (1.804, -1.514, -1.538)
H10: force (-1.293, -1.088, -3.294); at (-0.297, -0.210, -2.250)
H11: force (0.021, -0.002, 0.063); at (0.693, 0.958, -1.540)
H12: force (0.003, 0.016, -0.008); at (-0.593, 2.424, 0.175)
H13: force (0.014, 0.005, -0.013); at (-1.696, 1.556, 1.271)
H14: force (0.010, -0.001, -0.003); at (0.040, 1.153, 1.213)

C[C@@](O)(S)C#N:

Energy above the relaxed shape: 0.073 eV

C1: force (0.661, 0.346, -0.712); at (0.126, 1.185, 0.336)
C2: force (0.579, -0.911, 1.192); at (0.023, -0.248, -0.150)
O3: force (-0.073, 0.983, -0.011); at (1.255, -0.881, 0.188)
S4: force (-0.058, 0.003, -0.346); at (-1.385, -1.125, 0.674)
C5: force (-0.261, 0.172, -0.142); at (-0.214, -0.350, -1.595)
N6: force (0.061, -0.034, 0.049); at (-0.421, -0.418, -2.731)
H7: force (-0.106, -0.170, -0.085); at (0.318, 1.211, 1.408)
H8: force (0.213, 0.199, 0.023); at (-0.813, 1.685, 0.107)
H9: force (-0.830, -0.270, 0.345); at (0.995, 1.669, -0.176)
H10: force (-0.320, -0.417, -0.191); at (1.217, -1.821, 0.044)
H11: force (0.135, 0.097, -0.122); at (-0.980, -0.879, 1.928)